**Enthalpies of homolysis, calculated (gas phase, 298.15 K, machine-learned potential, ±3 kJ/mol)**

**Nc1ccc(COC(=O)OC[SiH3])cc1**

bond: radicals formed; enthalpy of homolysis (kJ/mol)
C-N: [NH2] + O=C(OC[SiH3])OCc1cc[c]cc1; 438.0
C-C: Nc1cc[c]cc1 + [CH2]OC(=O)OC[SiH3]; 435.0
C-O: [CH2]c1ccc(N)cc1 + [O]C(=O)OC[SiH3]; 321.2
C-O: Nc1ccc(C[O])cc1 + O=[C]OC[SiH3]; 430.2
C-O: Nc1ccc(CO[C]=O)cc1 + [O]C[SiH3]; 393.9
C-O: Nc1ccc(COC([O])=O)cc1 + [CH2][SiH3]; 343.6
C-Si: [CH2]OC(=O)OCc1ccc(N)cc1 + [SiH3]; 341.7
N-H: [NH]c1ccc(COC(=O)OC[SiH3])cc1 + [H]; 382.6
C-H: Nc1[c]cc(COC(=O)OC[SiH3])cc1 + [H]; 474.1
C-H: Nc1c[c]c(COC(=O)OC[SiH3])cc1 + [H]; 471.7
C-H: Nc1ccc([CH]OC(=O)OC[SiH3])cc1 + [H]; 363.3
C-H: Nc1ccc(COC(=O)O[CH][SiH3])cc1 + [H]; 391.0
Si-H: Nc1ccc(COC(=O)OC[SiH2])cc1 + [H]; 387.5

**O=C(O)CCOC(=O)OCOc1ccccc1**

C-O: O=[C]CCOC(=O)OCOc1ccccc1 + [OH]; 459.8
C-C: O=[C]O + [CH2]COC(=O)OCOc1ccccc1; 390.4
C-C: [CH2]C(=O)O + [CH2]OC(=O)OCOc1ccccc1; 361.1
C-O: [CH2]CC(=O)O + [O]C(=O)OCOc1ccccc1; 376.6
C-O: [O]CCC(=O)O + O=[C]OCOc1ccccc1; 428.2
C-O: O=[C]OCCC(=O)O + [O]COc1ccccc1; 419.6
C-O: [O]C(=O)OCCC(=O)O + [CH2]Oc1ccccc1; 380.3
C-O: [CH2]OC(=O)OCCC(=O)O + [O]c1ccccc1; 292.8
C-O: [O]COC(=O)OCCC(=O)O + [c]1ccccc1; 417.1
O-H: [O]C(=O)CCOC(=O)OCOc1ccccc1 + [H]; 461.8
C-H: O=C(O)[CH]COC(=O)OCOc1ccccc1 + [H]; 402.6
C-H: O=C(O)C[CH]OC(=O)OCOc1ccccc1 + [H]; 416.1
C-H: O=C(O)CCOC(=O)O[CH]Oc1ccccc1 + [H]; 418.1
C-H: O=C(O)CCOC(=O)OCOc1[c]cccc1 + [H]; 473.5
C-H: O=C(O)CCOC(=O)OCOc1c[c]ccc1 + [H]; 471.0
C-H: O=C(O)CCOC(=O)OCOc1cc[c]cc1 + [H]; 475.5